**Geometry of OCC/C=C/c1cccs1, C8H10OS (computed, gas phase, Å, at the energy minimum)**

Rotational constants (GHz): 2.972, 0.503, 0.480

20
OCC/C=C/c1cccs1 C8H10OS
H -2.31 -1.94 -0.87
C -1.20 -0.67 0.48
H 0.15 -1.14 -1.12
C 0.09 -0.60 -0.18
H 0.81 1.68 -1.64
S -1.55 0.14 1.96
C -3.43 -1.23 0.91
H 3.29 -0.06 0.19
H 1.10 0.61 1.20
H 3.61 1.60 -1.60
H -4.38 -1.71 0.74
O 1.67 1.84 -2.05
C -3.16 -0.45 1.99
C 1.17 0.06 0.26
C 2.65 1.54 -1.08
H 2.66 2.29 -0.28
H 2.48 -0.58 -1.29
C -2.31 -1.36 0.05
C 2.46 0.15 -0.48
H -3.81 -0.18 2.80